## Computed conformers of CC(=O)C1CCOCC1 (isolated molecules, atoms numbered as in the SMILES, hydrogens last, ±0.1 kcal/mol)

conformer	shape	ΔE (kcal/mol)
1	C1-C2-C4-C5 -59°; C2 on C4 equatorial	0.00
2	C1-C2-C4-C5 -80°; C2 on C4 equatorial	0.71
3	C1-C2-C4-C5 -170°	5.16
4	C1-C2-C4-C5 67°	5.86